# Bonds broken and formed (computed, isolated molecules, 298.15 K, bond dissociation enthalpies in kJ/mol, from a machine-learned potential, ±3 kJ/mol)

CS(=O)(=O)c1ccc2cc(C(F)(F)F)oc2c1 + chlorine (ClCl) -> CS(=O)(=O)c1cc(Cl)c2cc(C(F)(F)F)oc2c1 + hydrogen chloride (Cl); broken C-H in CS(=O)(=O)c1ccc2cc(C(F)(F)F)oc2c1 478.2, Cl-Cl in chlorine (ClCl) 242.0; formed C-Cl in CS(=O)(=O)c1cc(Cl)c2cc(C(F)(F)F)oc2c1 407.0, H-Cl in hydrogen chloride (Cl) 431.1; ΔH 720.2 - 838.1 = -117.9 kJ/mol